Electron affinities of radicals (calculated, gas phase, 298.15 K, ±0.5 kcal/mol)

| radical | anion | electron affinity (kcal/mol) |
| --- | --- | --- |
| [CH2]C(=O)NC1CCC(C)CC1 | [CH2-]C(=O)NC1CCC(C)CC1 | 35.8 |
| CC(=O)[CH]NC(C)=O | CC(=O)[CH-]NC(C)=O | 41.7 |
| [CH2]C(=O)NCC(C)=O | [CH2-]C(=O)NCC(C)=O | 42.0 |
| COC(=O)C[C](OC(C)=O)C(=O)O | COC(=O)C[C-](OC(C)=O)C(=O)O | 46.2 |
| [O]CCCC=NO | [O-]CCCC=NO | 48.5 |
| [O]N=CCCCO | [O-]N=CCCCO | 48.6 |
| [CH2]C(=O)CNC(C)=O | [CH2-]C(=O)CNC(C)=O | 54.1 |
| COC(=O)[CH]C(OC(C)=O)C(=O)O | COC(=O)[CH-]C(OC(C)=O)C(=O)O | 56.2 |
| C=C(C)CC([O])O | C=C(C)CC([O-])O | 57.8 |
| [CH2]C(=O)OC(CC(=O)OC)C(=O)O | [CH2-]C(=O)OC(CC(=O)OC)C(=O)O | 58.9 |
| [CH2]S(=O)(=O)C(=O)C=CC=C | C=CC=CC(=O)S([CH2-])(=O)=O | 60.8 |
| [CH2]C(=O)OC=CC(O)C(F)(F)F | [CH2-]C(=O)OC=CC(O)C(F)(F)F | 62.1 |
| CC(=O)[N]C1CCC(C)CC1 | CC(=O)[N-]C1CCC(C)CC1 | 62.2 |
| CSCN(C)C(=O)[CH]C(F)(F)F | CSCN(C)C(=O)[CH-]C(F)(F)F | 64.4 |
| CC(=O)OC=CC([O])C(F)(F)F | CC(=O)OC=CC([O-])C(F)(F)F | 68.0 |
| CC(=O)C[N]C(C)=O | CC(=O)C[N-]C(C)=O | 70.0 |
| COC(=O)CC(OC(C)=O)C([O])=O | COC(=O)CC(OC(C)=O)C(=O)[O-] | 91.1 |